A relaxed molecule, calculated positions (Å). Atoms in the order of the SMILES, hydrogens last

C[S@@](=O)[C@H](O)[C@H](O)Cc1ccc(C(F)(F)F)cc1

C1: at (0.033, -2.877, 2.698)
S2: at (-0.837, -2.273, 1.261)
O3: at (-2.254, -2.746, 1.377)
C4: at (-0.880, -0.493, 1.752)
O5: at (-1.198, -0.325, 3.096)
C6: at (-1.929, 0.215, 0.883)
O7: at (-3.217, -0.164, 1.330)
C8: at (-1.759, 0.016, -0.622)
C9: at (-0.427, 0.514, -1.116)
C10: at (-0.142, 1.882, -1.104)
C11: at (1.093, 2.356, -1.520)
C12: at (2.062, 1.458, -1.959)
C13: at (3.376, 1.984, -2.452)
F14: at (3.815, 3.004, -1.705)
F15: at (4.328, 1.047, -2.449)
F16: at (3.284, 2.442, -3.710)
C17: at (1.794, 0.097, -1.986)
C18: at (0.554, -0.369, -1.563)
H19: at (-0.507, -2.574, 3.589)
H20: at (0.069, -3.959, 2.604)
H21: at (1.043, -2.466, 2.694)
H22: at (0.126, -0.110, 1.569)
H23: at (-2.165, -0.311, 3.134)
H24: at (-1.838, 1.279, 1.112)
H25: at (-3.263, -1.133, 1.253)
H26: at (-2.569, 0.566, -1.102)
H27: at (-1.892, -1.036, -0.877)
H28: at (-0.897, 2.583, -0.773)
H29: at (1.304, 3.416, -1.505)
H30: at (2.547, -0.596, -2.332)
H31: at (0.347, -1.430, -1.578)

Double bond: S2=O3
Aromatic bonds: C9:C10, C9:C18, C10:C11, C11:C12, C12:C17, C17:C18